# Calculated isomers of C11H9ClO4 (isolated molecules, 298.15 K, ±0.3 kcal/mol)

isomer                          enthalpy above the lowest of these (kcal/mol)
O=C(O)/C=C/C(=O)OCc1ccc(Cl)cc1  0.0
O=C(O)/C=C\C(=O)OCc1ccc(Cl)cc1  2.9